# Computed enthalpies of isomers (gas phase, 298.15 K)

## C16H24N2O (±0.013 eV)

isomer	ΔH relative to the lowest isomer listed (eV)
CC[C@@H]1Cc2ccccc2[C@](CC)(C(C)=O)[C@@H]1NN	0.053
CC[C@@H]1Cc2ccccc2[C@@](CC)(C(C)=O)[C@@H]1NN	0.205
CC[C@@H]1Cc2ccccc2[C@](CC)(C(C)=O)[C@H]1NN	0.009
CC[C@@H]1Cc2ccccc2[C@@](CC)(C(C)=O)[C@H]1NN	0.000

## C7H15NO2Si (±0.009 eV)

isomer	ΔH relative to the lowest isomer listed (eV)
C[Si](C)(C)[C@@H]1C(=O)OC[C@H]1N	0.000
C[Si](C)(C)[C@@H]1C(=O)OC[C@@H]1N	0.020

## C8H10F3NO2 (±0.01 eV)

isomer	ΔH relative to the lowest isomer listed (eV)
C=C[C@@H](CC(=O)O)N/C=C/C(F)(F)F	0.000
C=C[C@@H](CC(=O)O)N/C=C\C(F)(F)F	0.088

## C13H18O2 (±0.011 eV)

isomer	ΔH relative to the lowest isomer listed (eV)
CC(=O)C[C@H]1CC[C@@H](c2ccco2)CC1	0.153
CC(=O)C[C@H]1CC[C@H](c2ccco2)CC1	0.000

## C12H13ClO2 (±0.011 eV)

isomer	ΔH relative to the lowest isomer listed (eV)
O=C(/C=C\CCl)OCCc1ccccc1	0.005
O=C(/C=C/CCl)OCCc1ccccc1	0.000

## C7H11N3O (±0.02 eV)

isomer	ΔH relative to the lowest isomer listed (eV)
CN(C)c1cc[nH]c1/C=N\O	2.966
COc1cnnc(N(C)C)c1	2.620
C#CN1CCN(C(N)=O)CC1	2.423
CCc1nc(NC(C)=O)c[nH]1	0.048
CC(C)c1nccnc1NO	2.430
Cc1[nH]nc(C=O)c1N(C)C	1.968
N#CC[C@@](N)(C#N)CCCO	1.486
CC(C)c1c[nH]c(=O)nc1N	0.000

## C10H13NO2 (±0.01 eV)

isomer	ΔH relative to the lowest isomer listed (eV)
C=C[C@@H](O/C=C/CN)c1ccco1	0.000
C=C[C@@H](O/C=C\CN)c1ccco1	0.026

## C10H13NO2 (±0.02 eV)

isomer	ΔH relative to the lowest isomer listed (eV)
CC(=O)C[C@@H](O)c1ccc(N)cc1	0.593
N[C@@H](CC(=O)O)Cc1ccccc1	0.000
CCNC(=O)c1cccc(OC)c1	0.675
c1ccc(OC[C@@H]2CCOC2)nc1	1.456
CC1(c2ccc(N)cc2)OCCO1	1.044